## Conformers of CN(Cc1ccccc1)C(=O)CO (computed, isolated molecules, atoms numbered as in the SMILES, hydrogens last, ±0.4 kJ/mol)

{"conformer": "1", "shape": "C1-N2-C3-C4 -71°; N2-C3-C4-C5 110°; C1-N2-C10-O11 173°; N2-C10-C12-O13 -178°; C10-C12-O13-H26 -1°; hydrogen bond O13-H···O11 1.93 Å", "delta_e_kj_per_mol": 0.00}
{"conformer": "2", "shape": "C1-N2-C3-C4 -74°; N2-C3-C4-C5 153°; C1-N2-C10-O11 -3°; N2-C10-C12-O13 -178°; C10-C12-O13-H26 -3°; hydrogen bond O13-H···O11 1.93 Å", "delta_e_kj_per_mol": 1.73}
{"conformer": "3", "shape": "C1-N2-C3-C4 -73°; N2-C3-C4-C5 -30°; C1-N2-C10-O11 -3°; N2-C10-C12-O13 -178°; C10-C12-O13-H26 -3°; hydrogen bond O13-H···O11 1.93 Å", "delta_e_kj_per_mol": 1.75}
{"conformer": "4", "shape": "C1-N2-C3-C4 -76°; N2-C3-C4-C5 -22°; C1-N2-C10-O11 -4°; N2-C10-C12-O13 -176°; C10-C12-O13-H26 -4°; hydrogen bond O13-H···O11 1.94 Å", "delta_e_kj_per_mol": 1.82}